Distorted molecules, calculated positions (Å) and forces (eV/Å, ±0.009). Atoms in the order of the SMILES, hydrogens last

# N#CCNC(=O)[C@H](N)B(O)O

Energy above the relaxed shape: 3.546 eV

atom x y z Fx Fy Fz
N1 -1.775 -3.216 2.448 5.302 1.768 -5.943
C2 -0.972 -2.935 1.523 -6.184 -1.803 6.452
C3 -0.098 -2.517 0.448 4.316 -3.884 3.901
N4 0.384 -1.153 0.688 -1.843 -5.372 -2.908
C5 -0.320 -0.355 -0.077 7.597 7.400 5.406
O6 -1.018 -0.536 -0.944 -6.199 -2.783 -6.626
C7 0.234 1.070 0.165 -3.772 1.196 -2.487
N8 -0.899 1.939 0.555 -2.579 0.119 0.998
B9 0.782 1.834 -1.180 0.388 -2.175 3.710
O10 1.806 2.619 -0.926 3.218 3.225 -3.426
O11 0.435 1.468 -2.366 -3.395 -2.023 -3.118
H12 0.863 -3.418 0.662 -2.396 2.781 -1.041
H13 -0.561 -2.806 -0.453 -0.076 0.687 -1.383
H14 0.769 -0.912 1.532 0.864 0.680 1.994
H15 0.849 1.217 0.957 2.468 -0.306 2.132
H16 -1.627 1.953 -0.205 0.842 -0.148 1.326
H17 -1.385 1.620 1.480 1.071 0.613 -2.382
H18 2.221 3.008 -1.849 -1.623 -1.396 3.532
H19 -0.360 0.822 -2.327 2.000 1.420 -0.139

# C[C@H](N)CCO

Energy above the relaxed shape: 0.565 eV

atom x y z Fx Fy Fz
C1 1.359 1.338 0.757 -8.110 4.526 -2.132
C2 0.424 0.488 -0.182 1.007 -0.286 0.416
N3 -0.831 1.110 -0.634 0.437 0.209 0.358
C4 0.113 -0.840 0.498 -0.086 -0.025 -0.083
C5 -0.559 -1.856 -0.414 0.000 -0.039 0.020
O6 -1.876 -1.492 -0.775 0.005 0.025 -0.014
H7 0.698 1.607 1.644 1.129 -0.497 -0.626
H8 1.465 2.343 0.233 0.447 -1.173 0.647
H9 2.192 0.926 0.996 5.293 -2.653 1.499
H10 1.001 0.276 -1.086 -0.069 -0.060 -0.078
H11 -1.371 1.400 0.174 -0.029 0.010 0.020
H12 -0.632 1.950 -1.161 -0.008 0.016 -0.027
H13 1.048 -1.265 0.870 -0.002 -0.014 -0.001
H14 -0.528 -0.660 1.367 0.010 -0.001 -0.002
H15 0.063 -2.003 -1.306 -0.006 0.009 0.003
H16 -0.630 -2.816 0.094 -0.009 -0.020 0.001
H17 -1.823 -0.564 -1.044 -0.010 -0.028 0.002

# O=C(COO)OCCl

Energy above the relaxed shape: 2.015 eV

atom x y z Fx Fy Fz
O1 -0.802 -1.036 -0.174 -1.227 -0.484 0.488
C2 -0.175 -0.011 -0.112 0.597 -2.233 0.762
C3 0.528 0.418 -1.291 -3.338 8.878 0.160
O4 0.016 0.153 -2.506 0.542 -1.501 0.093
O5 0.660 -1.140 -2.581 0.094 -1.726 -1.388
O6 0.105 0.629 1.034 0.016 0.353 -0.418
C7 -0.400 -0.018 2.196 -0.114 -0.033 -0.063
Cl8 0.077 0.953 3.578 0.004 -0.009 -0.037
H9 0.038 1.748 -1.305 1.143 -2.807 0.461
H10 1.502 0.749 -1.197 2.366 -0.306 -0.036
H11 0.018 -1.672 -2.090 -0.099 -0.140 -0.037
H12 0.031 -1.009 2.293 0.006 0.012 -0.008
H13 -1.482 -0.069 2.156 0.011 -0.003 0.023

# N#CC[C@H]1C=C([C@@H]2CO2)C1

Energy above the relaxed shape: 0.950 eV

atom x y z Fx Fy Fz
N1 0.819 -4.156 -1.648 -0.586 -2.207 -0.704
C2 1.134 -3.133 -1.264 0.695 3.618 0.889
C3 1.457 -1.718 -0.835 4.504 -2.161 1.988
C4 0.421 -0.745 -1.115 -0.616 3.094 0.201
C5 -0.798 -0.817 -0.254 0.782 3.138 0.883
C6 -0.636 0.412 0.351 0.452 -1.660 -1.650
C7 -1.376 1.166 1.355 0.665 0.889 0.018
C8 -1.269 2.657 1.372 0.573 -1.631 -0.699
O9 -0.504 1.873 2.274 -0.236 -0.020 0.051
C10 0.661 0.746 -0.422 0.947 -2.764 2.341
H11 1.711 -1.799 0.365 -0.730 0.331 -2.915
H12 2.507 -1.424 -1.336 -2.329 -0.697 1.007
H13 0.287 -0.575 -2.180 -0.292 -0.369 -0.135
H14 -1.529 -1.534 -0.130 -1.315 -1.515 0.128
H15 -2.232 0.685 1.804 -0.067 0.042 0.107
H16 -2.074 3.181 1.795 -0.810 0.777 0.507
H17 -0.718 3.121 0.561 0.004 0.095 0.160
H18 0.650 1.574 -1.070 -0.015 0.976 -0.877
H19 1.604 0.761 0.269 -1.627 0.066 -1.301

# C#CCSSCC(F)F

Energy above the relaxed shape: 0.212 eV

atom x y z Fx Fy Fz
C1 1.508 -1.954 -1.100 -0.148 -0.702 -1.948
C2 1.531 -1.591 0.043 0.368 0.408 0.463
C3 1.631 -1.121 1.416 -1.048 -1.101 0.566
S4 0.874 0.505 1.710 -0.524 0.035 -0.188
S5 -1.135 0.145 1.419 0.270 -0.024 -0.133
C6 -1.369 0.404 -0.375 1.044 1.916 0.397
C7 -1.308 1.920 -0.728 1.375 -1.273 0.296
F8 -1.316 2.005 -2.109 -0.132 0.325 0.926
F9 -2.397 2.525 -0.230 -0.115 0.339 -0.276
H10 1.466 -2.307 -2.144 0.048 0.465 1.367
H11 2.658 -1.028 1.749 0.227 0.034 -0.044
H12 1.118 -1.879 2.069 0.513 0.812 -0.407
H13 -2.340 0.075 -0.654 -0.796 -0.547 -0.097
H14 -0.588 -0.107 -0.909 0.110 -0.273 -0.218
H15 -0.372 2.412 -0.314 -1.191 -0.415 -0.705

# CS[C@@H]1[C@H]2C=CC=C[C@H]21

Energy above the relaxed shape: 0.935 eV

atom x y z Fx Fy Fz
C1 -0.645 1.443 2.760 1.361 -1.647 2.299
S2 -1.844 0.758 1.662 0.485 -0.447 -1.284
C3 -0.757 0.466 0.220 -0.756 -4.885 3.580
C4 -1.009 -0.808 -0.545 2.712 1.536 1.571
C5 -0.772 -0.766 -1.951 -1.917 -0.880 -0.661
C6 0.356 -0.432 -2.533 2.487 0.160 -0.937
C7 1.560 -0.337 -1.734 2.103 0.478 1.187
C8 1.603 -0.543 -0.367 -3.367 0.346 -2.383
C9 0.330 -0.702 0.382 -0.931 1.893 -2.055
H10 -1.129 1.601 3.748 0.050 0.110 -0.696
H11 -0.262 2.368 2.406 0.387 0.720 -0.267
H12 0.237 0.720 3.034 -1.528 1.187 -0.913
H13 -0.384 1.261 -0.248 1.120 3.112 -2.039
H14 -1.665 -1.492 -0.116 -1.442 -0.755 0.314
H15 -1.608 -1.071 -2.538 -0.452 -0.132 -0.578
H16 0.518 -0.421 -3.624 -0.514 0.044 0.714
H17 2.563 -0.142 -2.214 -1.384 -0.284 0.289
H18 2.487 -0.556 0.155 1.943 -0.164 1.006
H19 0.374 -1.233 1.293 -0.357 -0.394 0.852